**Conformers, calculated (gas phase, atoms numbered as in the SMILES, hydrogens last, from a machine-learned potential, ±0.004 eV)**

**[SiH3]c1cccc(C2CCC2)c1**

conformer  shape             ΔE (eV)
1          C5-C6-C7-C8 54°   0.000
2          C5-C6-C7-C8 127°  0.001
3          C5-C6-C7-C8 37°   0.006
4          C5-C6-C7-C8 164°  0.067
5          C5-C6-C7-C8 -16°  0.067

**c1cc(-c2ccco2)cc(C2CCC2)c1**

conformer  shape                                  ΔE (eV)
1          C2-C3-C4-C5 0°; C9-C10-C11-C12 53°     0.000
2          C2-C3-C4-C5 180°; C9-C10-C11-C12 127°  0.004
3          C2-C3-C4-C5 1°; C9-C10-C11-C12 -127°   0.005
4          C2-C3-C4-C5 -180°; C9-C10-C11-C12 53°  0.005
5          C2-C3-C4-C5 1°; C9-C10-C11-C12 -38°    0.008

**c1cc(-c2ccncc2)cc([C@@H]2CO2)c1**

conformer  shape                                     ΔE (eV)
1          C2-C3-C4-C5 -142°; C10-C11-C12-C13 52°    0.000
2          C2-C3-C4-C5 -37°; C10-C11-C12-C13 -130°   0.008
3          C2-C3-C4-C5 -35°; C10-C11-C12-C13 51°     0.009
4          C2-C3-C4-C5 -145°; C10-C11-C12-C13 -131°  0.009

**c1cc(C2CCC2)cc(C2CC2)c1**

conformer  shape                                  ΔE (eV)
1          C2-C3-C4-C5 127°; C8-C9-C10-C11 145°   0.000
2          C2-C3-C4-C5 53°; C8-C9-C10-C11 144°    0.002
3          C2-C3-C4-C5 -143°; C8-C9-C10-C11 -35°  0.004
4          C2-C3-C4-C5 127°; C8-C9-C10-C11 55°    0.040
5          C2-C3-C4-C5 53°; C8-C9-C10-C11 127°    0.042